Heats of reaction (calculated, gas phase, 298.15 K, from a machine-learned potential, ±0.6 kcal/mol):

reaction,type,heat of reaction (kcal/mol)
CC(=O)NCC(N)CCN + methane (C) = ethane (CC) + NCCC(N)CNC=O,exchange of groups with methane,8.9
CC(=O)NCC(N)CCN + chlorine (ClCl) = NCCC(N)CNC(=O)CCl + hydrogen chloride (Cl),chlorination of a saturated carbon,-26.1
CC(=O)NCC(N)CCN + water (O) = acetic acid (CC(=O)O) + NCCC(N)CN,hydrolysis of the C(=O)-N bond,6.5
CC(=O)NCC(N)CCN + methane (C) = CCNC(C)=O + NCCCN,exchange of groups with methane,7.5